Conformers, calculated (gas phase, atoms numbered as in the SMILES, hydrogens last, machine-learned potential, ±0.004 eV):

CO[C@]1(SC)Cc2c(S(C)(=O)=O)nsc2[C@H]1S(C)(=O)=O:

conformer: shape | ΔE (eV)
1: C1-O2-C3-S4 64°; O2-C3-S4-C5 46°; C7-C8-S9-C10 -179°; C15-C16-S17-C18 64° | 0.000
2: C1-O2-C3-S4 -51°; O2-C3-S4-C5 -62°; C7-C8-S9-C10 -160°; C15-C16-S17-C18 60° | 0.083
3: C1-O2-C3-S4 70°; O2-C3-S4-C5 39°; C7-C8-S9-C10 -170°; C15-C16-S17-C18 -172° | 0.102
4: C1-O2-C3-S4 66°; O2-C3-S4-C5 -174°; C7-C8-S9-C10 179°; C15-C16-S17-C18 175° | 0.106
5: C1-O2-C3-S4 66°; O2-C3-S4-C5 48°; C7-C8-S9-C10 -171°; C15-C16-S17-C18 -56° | 0.119

CO[C@]1(SC)Cc2c(S(C)(=O)=O)nsc2[C@@H]1S(C)(=O)=O:

1: C1-O2-C3-S4 68°; O2-C3-S4-C5 53°; C7-C8-S9-C10 -137°; C15-C16-S17-C18 175° | 0.000
2: C1-O2-C3-S4 53°; O2-C3-S4-C5 55°; C7-C8-S9-C10 173°; C15-C16-S17-C18 -59° | 0.019
3: C1-O2-C3-S4 52°; O2-C3-S4-C5 55°; C7-C8-S9-C10 178°; C15-C16-S17-C18 -59° | 0.020
4: C1-O2-C3-S4 -46°; O2-C3-S4-C5 -60°; C7-C8-S9-C10 150°; C15-C16-S17-C18 59° | 0.137
5: C1-O2-C3-S4 162°; O2-C3-S4-C5 -61°; C7-C8-S9-C10 -176°; C15-C16-S17-C18 -175° | 0.162

CO[C@]1(SC)O[C@H](N)C[C@H]1COc1cccc2scnc12:

1: C1-O2-C3-S4 59°; O2-C3-S4-C5 52°; O6-C7-N8-H29 -62°; C9-C10-C11-O12 -161°; C10-C11-O12-C13 -170° | 0.000
2: C1-O2-C3-S4 63°; O2-C3-S4-C5 51°; O6-C7-N8-H29 -61°; C9-C10-C11-O12 51°; C10-C11-O12-C13 145° | 0.062
3: C1-O2-C3-S4 62°; O2-C3-S4-C5 55°; O6-C7-N8-H29 -62°; C9-C10-C11-O12 -64°; C10-C11-O12-C13 159° | 0.072
4: C1-O2-C3-S4 62°; O2-C3-S4-C5 51°; O6-C7-N8-H29 60°; C9-C10-C11-O12 57°; C10-C11-O12-C13 -93° | 0.168
5: C1-O2-C3-S4 -63°; O2-C3-S4-C5 -60°; O6-C7-N8-H29 -60°; C9-C10-C11-O12 -64°; C10-C11-O12-C13 179° | 0.197

CO[C@]1(SC)O[C@H](N)C[C@@H]1COc1cccc2scnc12:

1: C1-O2-C3-S4 68°; O2-C3-S4-C5 55°; O6-C7-N8-H29 64°; C9-C10-C11-O12 -47°; C10-C11-O12-C13 -176° | 0.000
2: C1-O2-C3-S4 64°; O2-C3-S4-C5 38°; O6-C7-N8-H29 -61°; C9-C10-C11-O12 168°; C10-C11-O12-C13 -74° | 0.079
3: C1-O2-C3-S4 63°; O2-C3-S4-C5 60°; O6-C7-N8-H29 -57°; C9-C10-C11-O12 59°; C10-C11-O12-C13 64° | 0.095
4: C1-O2-C3-S4 70°; O2-C3-S4-C5 -169°; O6-C7-N8-H29 -62°; C9-C10-C11-O12 70°; C10-C11-O12-C13 -167° | 0.108
5: C1-O2-C3-S4 73°; O2-C3-S4-C5 -141°; O6-C7-N8-H29 64°; C9-C10-C11-O12 -49°; C10-C11-O12-C13 -174° | 0.109